Conformers, computed (gas phase, atoms numbered as in the SMILES, hydrogens last, ±0.004 eV)

CS/C=C/C=C\C=C\OC(F)(F)F

| conformer | shape | ΔE (eV) |
| --- | --- | --- |
| 1 | C1-S2-C3-C4 155°; C3-C4-C5-C6 -180°; C5-C6-C7-C8 180°; C7-C8-O9-C10 -174°; C8-O9-C10-F11 60° | 0.000 |
| 2 | C1-S2-C3-C4 156°; C3-C4-C5-C6 -180°; C5-C6-C7-C8 180°; C7-C8-O9-C10 -165°; C8-O9-C10-F11 -59° | 0.001 |
| 3 | C1-S2-C3-C4 -180°; C3-C4-C5-C6 180°; C5-C6-C7-C8 -180°; C7-C8-O9-C10 -180°; C8-O9-C10-F11 -180° | 0.005 |
| 4 | C1-S2-C3-C4 151°; C3-C4-C5-C6 -180°; C5-C6-C7-C8 -179°; C7-C8-O9-C10 1°; C8-O9-C10-F11 180° | 0.054 |
| 5 | C1-S2-C3-C4 180°; C3-C4-C5-C6 -180°; C5-C6-C7-C8 180°; C7-C8-O9-C10 0°; C8-O9-C10-F11 -180° | 0.059 |

CS/C=C/C=C\C=C\P(C)C

| conformer | shape | ΔE (eV) |
| --- | --- | --- |
| 1 | C1-S2-C3-C4 -176°; C3-C4-C5-C6 179°; C5-C6-C7-C8 -180°; C7-C8-P9-C10 -130° | 0.000 |
| 2 | C1-S2-C3-C4 -154°; C3-C4-C5-C6 179°; C5-C6-C7-C8 -179°; C7-C8-P9-C10 63° | 0.062 |
| 3 | C1-S2-C3-C4 155°; C3-C4-C5-C6 -37°; C5-C6-C7-C8 173°; C7-C8-P9-C10 132° | 0.122 |
| 4 | C1-S2-C3-C4 165°; C3-C4-C5-C6 -174°; C5-C6-C7-C8 39°; C7-C8-P9-C10 128° | 0.127 |
| 5 | C1-S2-C3-C4 156°; C3-C4-C5-C6 39°; C5-C6-C7-C8 -171°; C7-C8-P9-C10 130° | 0.137 |

CS/C=C/C=C/C=C/S

| conformer | shape | ΔE (eV) |
| --- | --- | --- |
| 1 | C1-S2-C3-C4 180°; C3-C4-C5-C6 -180°; C5-C6-C7-C8 -180°; C7-C8-S9-H19 0° | 0.000 |
| 2 | C1-S2-C3-C4 -151°; C3-C4-C5-C6 179°; C5-C6-C7-C8 179°; C7-C8-S9-H19 -167° | 0.002 |
| 3 | C1-S2-C3-C4 153°; C3-C4-C5-C6 -180°; C5-C6-C7-C8 27°; C7-C8-S9-H19 -150° | 0.125 |
| 4 | C1-S2-C3-C4 -153°; C3-C4-C5-C6 -179°; C5-C6-C7-C8 27°; C7-C8-S9-H19 5° | 0.127 |
| 5 | C1-S2-C3-C4 166°; C3-C4-C5-C6 24°; C5-C6-C7-C8 -179°; C7-C8-S9-H19 1° | 0.144 |

CS/C=C/C=C/C=C\S

| conformer | shape | ΔE (eV) |
| --- | --- | --- |
| 1 | C1-S2-C3-C4 178°; C3-C4-C5-C6 -180°; C5-C6-C7-C8 -180°; C7-C8-S9-H19 180° | 0.000 |
| 2 | C1-S2-C3-C4 178°; C3-C4-C5-C6 -180°; C5-C6-C7-C8 180°; C7-C8-S9-H19 -1° | 0.021 |
| 3 | C1-S2-C3-C4 155°; C3-C4-C5-C6 180°; C5-C6-C7-C8 -6°; C7-C8-S9-H19 -176° | 0.103 |
| 4 | C1-S2-C3-C4 150°; C3-C4-C5-C6 -26°; C5-C6-C7-C8 -180°; C7-C8-S9-H19 179° | 0.109 |
| 5 | C1-S2-C3-C4 170°; C3-C4-C5-C6 -178°; C5-C6-C7-C8 40°; C7-C8-S9-H19 9° | 0.136 |

CS/C=C/C=C\C=C/S

| conformer | shape | ΔE (eV) |
| --- | --- | --- |
| 1 | C1-S2-C3-C4 -179°; C3-C4-C5-C6 180°; C5-C6-C7-C8 180°; C7-C8-S9-H19 178° | 0.000 |
| 2 | C1-S2-C3-C4 162°; C3-C4-C5-C6 -178°; C5-C6-C7-C8 -173°; C7-C8-S9-H19 13° | 0.021 |
| 3 | C1-S2-C3-C4 177°; C3-C4-C5-C6 -177°; C5-C6-C7-C8 56°; C7-C8-S9-H19 1° | 0.088 |
| 4 | C1-S2-C3-C4 -151°; C3-C4-C5-C6 35°; C5-C6-C7-C8 -167°; C7-C8-S9-H19 -164° | 0.109 |
| 5 | C1-S2-C3-C4 161°; C3-C4-C5-C6 177°; C5-C6-C7-C8 -54°; C7-C8-S9-H19 -165° | 0.128 |

CS/C=C/C=C\C=C\S

| conformer | shape | ΔE (eV) |
| --- | --- | --- |
| 1 | C1-S2-C3-C4 -152°; C3-C4-C5-C6 180°; C5-C6-C7-C8 180°; C7-C8-S9-H19 168° | 0.000 |
| 2 | C1-S2-C3-C4 -179°; C3-C4-C5-C6 -180°; C5-C6-C7-C8 180°; C7-C8-S9-H19 -178° | 0.008 |
| 3 | C1-S2-C3-C4 -148°; C3-C4-C5-C6 39°; C5-C6-C7-C8 -174°; C7-C8-S9-H19 2° | 0.107 |
| 4 | C1-S2-C3-C4 156°; C3-C4-C5-C6 -174°; C5-C6-C7-C8 39°; C7-C8-S9-H19 3° | 0.127 |
| 5 | C1-S2-C3-C4 168°; C3-C4-C5-C6 39°; C5-C6-C7-C8 -173°; C7-C8-S9-H19 1° | 0.137 |